Conformers of CC(C)CSc1cncnn1 (calculated, isolated molecules, atoms numbered as in the SMILES, hydrogens last, from a machine-learned potential, ±0.004 eV)

conformer: shape, relative energy (eV)
- 1: C1-C2-C4-S5 -171°; C2-C4-S5-C6 79°; C4-S5-C6-C7 -178°, 0.000
- 2: C1-C2-C4-S5 174°; C2-C4-S5-C6 97°; C4-S5-C6-C7 -176°, 0.034
- 3: C1-C2-C4-S5 -63°; C2-C4-S5-C6 -97°; C4-S5-C6-C7 177°, 0.039
- 4: C1-C2-C4-S5 -65°; C2-C4-S5-C6 -180°; C4-S5-C6-C7 179°, 0.047